**Reaction enthalpies from bond strengths (calculated, gas phase, 298.15 K, bond dissociation enthalpies in kJ/mol, from a machine-learned potential, ±2 kJ/mol)**

Brc1ncccc1C1CC1 + O (water) → Oc1ncccc1C1CC1 + Br (hydrogen bromide): ΔH -24 kJ/mol
  broken: C-Br in Brc1ncccc1C1CC1 319, O-H in O (water) 496
  formed: C-O in Oc1ncccc1C1CC1 474, Br-H in Br (hydrogen bromide) 365

CC(=O)CCC(=S)OCc1ccc(F)cc1 + N (ammonia) → CC(=O)CCC(=S)OCN + Fc1ccccc1 (fluorobenzene): ΔH 20 kJ/mol
  broken: C-C in CC(=O)CCC(=S)OCc1ccc(F)cc1 429, N-H in N (ammonia) 449
  formed: C-N in CC(=O)CCC(=S)OCN 382, C-H in Fc1ccccc1 (fluorobenzene) 476

CC#CNC(C)=O + [H][H] (hydrogen) → C#CNC(C)=O (acetamidoacetylene) + C (methane): ΔH -37 kJ/mol
  broken: C-C in CC#CNC(C)=O 477, H-H in [H][H] (hydrogen) 435
  formed: C-H in C#CNC(C)=O (acetamidoacetylene) 511, C-H in C (methane) 438

O=Cc1cnccc1C(F)(F)F + F (hydrogen fluoride) → O=Cc1cnccc1F + FC(F)F (fluoroform): ΔH 43 kJ/mol
  broken: C-C in O=Cc1cnccc1C(F)(F)F 442, F-H in F (hydrogen fluoride) 570
  formed: C-F in O=Cc1cnccc1F 523, C-H in FC(F)F (fluoroform) 446

CCCC(C)Cl + ClCl (chlorine) → CCC(Cl)C(C)Cl + Cl (hydrogen chloride): ΔH -127 kJ/mol
  broken: C-H in CCCC(C)Cl 410, Cl-Cl in ClCl (chlorine) 242
  formed: C-Cl in CCC(Cl)C(C)Cl 348, H-Cl in Cl (hydrogen chloride) 431